Conformers of O=C(OC[N+](=O)[O-])c1cccc(S)c1 (calculated, gas phase, atoms numbered as in the SMILES, hydrogens last, machine-learned potential, ±0.1 kcal/mol):

conformer: shape | ΔE (kcal/mol)
- 1: O1-C2-O3-C4 5°; C2-O3-C4-N5 79°; O3-C4-N5-O6 177°; O1-C2-C8-C9 -178°; C11-C12-S13-H20 176° | 0.00
- 2: O1-C2-O3-C4 5°; C2-O3-C4-N5 80°; O3-C4-N5-O6 -4°; O1-C2-C8-C9 2°; C11-C12-S13-H20 -180° | 0.16
- 3: O1-C2-O3-C4 5°; C2-O3-C4-N5 79°; O3-C4-N5-O6 -3°; O1-C2-C8-C9 1°; C11-C12-S13-H20 5° | 0.22
- 4: O1-C2-O3-C4 -5°; C2-O3-C4-N5 -80°; O3-C4-N5-O6 -175°; O1-C2-C8-C9 176°; C11-C12-S13-H20 0° | 0.25